**Computed deprotonation enthalpies (isolated molecules, 298.15 K, ±0.02 eV)**

C#CCOC(=N)CSC

ion formed: atom, deprotonation enthalpy (eV)
[C-]#CCOC(=N)CSC: C, 15.978

C#CCOC(=N)Cc1ccc(Cl)cc1

[C-]#CCOC(=N)Cc1ccc(Cl)cc1: C, 15.770